Geometry (calculated, isolated molecules, Å, at the energy minimum)

26
C11H11NO3
H -1.639 -1.568 2.331
C 2.692 -0.227 -1.588
H 0.124 3.014 -0.165
C -2.089 1.662 0.266
C 2.688 -1.701 -1.216
H 1.095 2.189 1.074
H 2.754 -2.275 -2.137
C -3.045 -0.265 1.354
H -2.215 2.568 -0.312
H 0.623 1.176 -1.794
C -0.663 0.097 1.405
H 3.555 -1.908 -0.592
C 1.453 -2.084 -0.444
C 1.113 1.246 -0.819
N 2.173 0.591 -0.568
O 1.427 -2.534 0.669
H 0.327 -0.225 1.704
H -4.188 1.219 0.305
H -0.414 -2.017 -0.587
C -1.771 -0.666 1.751
C -0.813 1.269 0.661
C -3.202 0.900 0.614
H -3.909 -0.855 1.625
O 0.340 -1.839 -1.165
O 3.167 0.193 -2.612
C 0.416 2.043 0.236

Structure: O=C(O)CC(=O)/N=C/Cc1ccccc1

26
C11H11NO3
H -2.077 -1.581 1.082
H 0.103 2.852 1.082
H 1.172 -1.132 0.649
C 1.848 -0.785 -0.130
C -1.824 -0.587 -1.422
H -0.202 1.627 3.207
H -1.754 0.127 -2.245
C 1.122 -0.709 -1.450
C -1.605 -0.606 1.081
O 1.328 0.153 -2.290
C 2.536 0.478 0.376
C -0.558 1.201 2.281
N 0.320 -1.803 -1.727
O 2.761 1.447 -0.510
C -1.176 -0.047 2.277
H -2.858 -0.927 -1.374
C -0.819 1.326 -0.111
H 2.356 1.185 -1.363
O 2.882 0.566 1.521
C -1.423 0.072 -0.126
H 2.620 -1.552 -0.234
C -0.948 -1.773 -1.760
H -1.442 -2.693 -2.063
C -0.387 1.889 1.088
H -0.664 1.855 -1.042
H -1.314 -0.585 3.204

Structure: O=C(O)CC(=O)/N=C\Cc1ccccc1

13
C4H4FNO3
H -0.620 1.949 -2.505
N -0.530 0.125 -1.569
H 0.879 -1.723 -0.163
C -0.950 -0.681 -0.491
H 2.367 0.312 2.206
C -0.902 1.311 -1.680
O 0.705 1.183 0.912
C 0.936 0.012 1.047
H -0.237 -1.755 1.198
C 0.175 -1.123 0.415
O 1.931 -0.458 1.819
F -1.679 1.940 -0.806
O -2.074 -1.094 -0.383

Structure: O=C(O)CC(=O)/N=C\F

23
C10H8ClNO3
H -2.545 -0.472 -2.500
N -0.555 -0.967 -0.847
C 2.090 0.437 2.924
C -1.131 0.981 -3.131
Cl 1.237 0.536 5.478
C -0.558 -1.251 -2.221
C -0.205 -0.232 3.332
C 1.028 0.226 3.791
H 2.731 0.338 0.882
H -1.718 2.632 -3.768
H 3.035 0.794 3.305
C -0.371 -0.485 1.981
C 1.911 0.179 1.571
O -0.059 1.410 -2.795
H 1.418 -0.380 -0.965
O -2.084 1.741 -3.696
H -1.013 -0.385 4.031
O 0.139 -2.095 -2.728
C 0.541 -0.556 -0.339
H -1.316 -0.841 1.599
C -1.577 -0.451 -2.999
C 0.688 -0.284 1.091
H -1.687 -0.875 -3.995

Structure: O=C(O)CC(=O)/N=C/c1ccc(Cl)cc1

23
C10H8FNO3
C -1.800 -2.101 0.517
H -1.145 1.160 2.472
H -3.328 -2.481 1.999
H -1.992 -3.012 -0.035
C 1.946 2.350 -0.970
H 2.080 1.209 -2.792
C -2.289 -0.642 2.326
C -0.056 -1.642 -1.126
C -0.791 -1.237 0.082
F -3.008 -0.353 3.416
N 0.989 -1.146 -1.656
C 1.511 1.223 -1.865
H 3.346 3.541 -0.670
H -0.482 -2.502 -1.639
C 1.744 -0.099 -1.146
C -1.310 0.249 1.916
O 2.603 -0.242 -0.309
H 0.199 0.655 0.492
O 1.310 2.739 -0.025
C -0.557 -0.054 0.793
C -2.553 -1.818 1.647
O 3.128 2.868 -1.329
H 0.454 1.338 -2.099

Structure: O=C(O)CC(=O)/N=C\c1ccc(F)cc1

25
C10H8N2O5
O 1.598 -2.000 1.909
C 0.452 -0.986 -0.836
H -0.797 -2.274 -2.032
C 0.402 -0.455 3.279
O -2.157 -1.707 -3.904
H 2.473 1.576 0.178
H -2.051 1.540 3.589
H 0.787 -1.775 -0.182
O -1.343 0.978 3.930
C -0.363 1.049 -2.579
C -0.694 0.486 2.860
H -0.694 1.811 -3.266
H 0.904 2.327 -1.424
C -0.823 -0.251 -2.715
C 0.526 1.321 -1.550
H -0.051 -1.362 3.677
C 1.848 0.717 0.415
C 0.922 0.319 -0.662
N 1.999 0.235 1.582
C -0.425 -1.275 -1.870
O -2.079 0.360 -4.550
H 0.979 0.009 4.079
N -1.758 -0.557 -3.807
C 1.334 -0.845 2.151
O -0.990 0.759 1.727

Structure: O=C(O)CC(=O)/N=C\c1ccc([N+](=O)[O-])cc1